Computed positions (Å), relaxed molecules. Atoms in the order of the SMILES, hydrogens last

C=CC[C@H](Br)CCOC:

atom x y z
C1 -0.81 -3.52 -0.54
C2 -0.65 -2.71 0.51
C3 0.58 -1.89 0.75
C4 0.33 -0.39 0.80
Br5 -0.76 0.05 2.38
C6 -0.33 0.15 -0.45
C7 -0.41 1.66 -0.50
O8 0.91 2.17 -0.41
C9 0.91 3.58 -0.37
H10 -1.71 -4.10 -0.68
H11 -0.03 -3.62 -1.29
H12 -1.44 -2.63 1.24
H13 1.30 -2.07 -0.04
H14 1.04 -2.19 1.69
H15 1.26 0.14 0.99
H16 -1.33 -0.27 -0.56
H17 0.26 -0.20 -1.30
H18 -0.87 1.98 -1.44
H19 -1.01 2.04 0.33
H20 0.44 4.00 -1.27
H21 0.37 3.95 0.51
H22 1.94 3.90 -0.32

Double bond: C1=C2

Angles: C1–C2–C3 124°, C2–C3–C4 114°, C3–C4–Br5 110°, C3–C4–C6 113°, Br5–C4–C6 110°, C4–C6–C7 114°, C6–C7–O8 108°, C7–O8–C9 111°

C4 [C@H]: H15, Br5, C6 anticlockwise seen from C3

CO/C=N\N:

atom x y z
C1 0.50 -1.66 0.53
O2 0.44 -0.28 0.22
C3 -0.68 0.09 -0.45
N4 -0.91 1.29 -0.80
N5 0.11 2.20 -0.54
H6 1.43 -1.82 1.07
H7 -0.33 -1.96 1.17
H8 0.51 -2.26 -0.38
H9 -1.41 -0.68 -0.67
H10 0.65 1.96 0.28
H11 -0.31 3.11 -0.44

Double bond: C3=N4

Angles: C1–O2–C3 114°, O2–C3–N4 123°, C3–N4–N5 116°

C3=N4 Z: O2 and N5 on the same side